Proton affinity by substituent (computed, gas phase, 298.15 K, ±0.5 kcal/mol):

{"substituent": "cyano", "molecule": "N#CCOC(=O)C(N)N", "product": "N#CCOC(=O)C(N)[NH3+]", "proton_affinity_kcal_per_mol": 213.2}
{"substituent": "trifluoromethyl", "molecule": "NC(N)C(=O)OCC(F)(F)F", "product": "NC([NH3+])C(=O)OCC(F)(F)F", "proton_affinity_kcal_per_mol": 214.7}
{"substituent": "nitro", "molecule": "NC(N)C(=O)OC[N+](=O)[O-]", "product": "NC([NH3+])C(=O)OC[N+](=O)[O-]", "proton_affinity_kcal_per_mol": 215.4}
{"substituent": "fluoro", "molecule": "NC(N)C(=O)OCF", "product": "NC([NH3+])C(=O)OCF", "proton_affinity_kcal_per_mol": 215.7}
{"substituent": "chloro", "molecule": "NC(N)C(=O)OCCl", "product": "NC([NH3+])C(=O)OCCl", "proton_affinity_kcal_per_mol": 216.1}
{"substituent": "bromo", "molecule": "NC(N)C(=O)OCBr", "product": "NC([NH3+])C(=O)OCBr", "proton_affinity_kcal_per_mol": 216.8}
{"substituent": "hydroxy", "molecule": "NC(N)C(=O)OCO", "product": "NC([NH3+])C(=O)OCO", "proton_affinity_kcal_per_mol": 217.6}
{"substituent": "mercapto", "molecule": "NC(N)C(=O)OCS", "product": "NC([NH3+])C(=O)OCS", "proton_affinity_kcal_per_mol": 218.3}
{"substituent": "ethynyl", "molecule": "C#CCOC(=O)C(N)N", "product": "C#CCOC(=O)C(N)[NH3+]", "proton_affinity_kcal_per_mol": 219.7}
{"substituent": "H", "molecule": "COC(=O)C(N)N", "product": "COC(=O)C(N)[NH3+]", "proton_affinity_kcal_per_mol": 219.9}
{"substituent": "methylthio", "molecule": "CSCOC(=O)C(N)N", "product": "CSCOC(=O)C(N)[NH3+]", "proton_affinity_kcal_per_mol": 220.6}
{"substituent": "methoxy", "molecule": "COCOC(=O)C(N)N", "product": "COCOC(=O)C(N)[NH3+]", "proton_affinity_kcal_per_mol": 221.0}
{"substituent": "amino", "molecule": "NCOC(=O)C(N)N", "product": "NCOC(=O)C(N)[NH3+]", "proton_affinity_kcal_per_mol": 221.1}
{"substituent": "vinyl", "molecule": "C=CCOC(=O)C(N)N", "product": "C=CCOC(=O)C(N)[NH3+]", "proton_affinity_kcal_per_mol": 221.6}
{"substituent": "methyl", "molecule": "CCOC(=O)C(N)N", "product": "CCOC(=O)C(N)[NH3+]", "proton_affinity_kcal_per_mol": 221.6}
{"substituent": "isopropyl", "molecule": "CC(C)COC(=O)C(N)N", "product": "CC(C)COC(=O)C(N)[NH3+]", "proton_affinity_kcal_per_mol": 221.7}
{"substituent": "ethyl", "molecule": "CCCOC(=O)C(N)N", "product": "CCCOC(=O)C(N)[NH3+]", "proton_affinity_kcal_per_mol": 221.9}
{"substituent": "tert-butyl", "molecule": "CC(C)(C)COC(=O)C(N)N", "product": "CC(C)(C)COC(=O)C(N)[NH3+]", "proton_affinity_kcal_per_mol": 222.1}
{"substituent": "cyclopropyl", "molecule": "NC(N)C(=O)OCC1CC1", "product": "NC([NH3+])C(=O)OCC1CC1", "proton_affinity_kcal_per_mol": 222.5}
{"substituent": "phenyl", "molecule": "NC(N)C(=O)OCc1ccccc1", "product": "NC([NH3+])C(=O)OCc1ccccc1", "proton_affinity_kcal_per_mol": 222.6}
{"substituent": "methylsulfonyl", "molecule": "CS(=O)(=O)COC(=O)C(N)N", "product": "CS(=O)(=O)COC(=O)C(N)[NH3+]", "proton_affinity_kcal_per_mol": 223.4}
{"substituent": "formyl", "molecule": "NC(N)C(=O)OCC=O", "product": "NC([NH3+])C(=O)OCC=O", "proton_affinity_kcal_per_mol": 224.2}
{"substituent": "acetoxy", "molecule": "CC(=O)OCOC(=O)C(N)N", "product": "CC(=O)OCOC(=O)C(N)[NH3+]", "proton_affinity_kcal_per_mol": 224.7}
{"substituent": "carboxy", "molecule": "NC(N)C(=O)OCC(=O)O", "product": "NC([NH3+])C(=O)OCC(=O)O", "proton_affinity_kcal_per_mol": 225.0}
{"substituent": "hydroxymethyl", "molecule": "NC(N)C(=O)OCCO", "product": "NC([NH3+])C(=O)OCCO", "proton_affinity_kcal_per_mol": 225.2}
{"substituent": "methoxycarbonyl", "molecule": "COC(=O)COC(=O)C(N)N", "product": "COC(=O)COC(=O)C(N)[NH3+]", "proton_affinity_kcal_per_mol": 226.6}
{"substituent": "acetyl", "molecule": "CC(=O)COC(=O)C(N)N", "product": "CC(=O)COC(=O)C(N)[NH3+]", "proton_affinity_kcal_per_mol": 227.8}
{"substituent": "benzyl", "molecule": "NC(N)C(=O)OCCc1ccccc1", "product": "NC([NH3+])C(=O)OCCc1ccccc1", "proton_affinity_kcal_per_mol": 228.0}
{"substituent": "acetamido", "molecule": "CC(=O)NCOC(=O)C(N)N", "product": "CC(=O)NCOC(=O)C(N)[NH3+]", "proton_affinity_kcal_per_mol": 228.7}
{"substituent": "carbamoyl", "molecule": "NC(=O)COC(=O)C(N)N", "product": "NC(=O)COC(=O)C(N)[NH3+]", "proton_affinity_kcal_per_mol": 229.1}
{"substituent": "aminomethyl", "molecule": "NCCOC(=O)C(N)N", "product": "NCCOC(=O)C(N)[NH3+]", "proton_affinity_kcal_per_mol": 230.3}